**Effects of one substituent (calculated, isolated molecules, 298.15 K, from a machine-learned potential, ±0.02 eV)**

Bond dissociation enthalpy

substituent: molecule, product, bond dissociation enthalpy (eV)
dimethylamino: CN(C)c1cccc(C(=O)OCC(=O)O)c1, CN(C)c1cccc(C([O])=O)c1 + [CH2]C(=O)O, 3.560
cyclopropyl: O=C(O)COC(=O)c1cccc(C2CC2)c1, [CH2]C(=O)O + [O]C(=O)c1cccc(C2CC2)c1, 3.568
amino: Nc1cccc(C(=O)OCC(=O)O)c1, Nc1cccc(C([O])=O)c1 + [CH2]C(=O)O, 3.569
tert-butyl: CC(C)(C)c1cccc(C(=O)OCC(=O)O)c1, CC(C)(C)c1cccc(C([O])=O)c1 + [CH2]C(=O)O, 3.569
isopropyl: CC(C)c1cccc(C(=O)OCC(=O)O)c1, CC(C)c1cccc(C([O])=O)c1 + [CH2]C(=O)O, 3.570
vinyl: C=Cc1cccc(C(=O)OCC(=O)O)c1, C=Cc1cccc(C([O])=O)c1 + [CH2]C(=O)O, 3.578
methoxy: COc1cccc(C(=O)OCC(=O)O)c1, COc1cccc(C([O])=O)c1 + [CH2]C(=O)O, 3.581
methylthio: CSc1cccc(C(=O)OCC(=O)O)c1, CSc1cccc(C([O])=O)c1 + [CH2]C(=O)O, 3.585
hydroxymethyl: O=C(O)COC(=O)c1cccc(CO)c1, [CH2]C(=O)O + [O]C(=O)c1cccc(CO)c1, 3.589
hydroxy: O=C(O)COC(=O)c1cccc(O)c1, [CH2]C(=O)O + [O]C(=O)c1cccc(O)c1, 3.591
acetamido: CC(=O)Nc1cccc(C(=O)OCC(=O)O)c1, CC(=O)Nc1cccc(C([O])=O)c1 + [CH2]C(=O)O, 3.591
acetoxy: CC(=O)Oc1cccc(C(=O)OCC(=O)O)c1, CC(=O)Oc1cccc(C([O])=O)c1 + [CH2]C(=O)O, 3.593
methoxycarbonyl: COC(=O)c1cccc(C(=O)OCC(=O)O)c1, COC(=O)c1cccc(C([O])=O)c1 + [CH2]C(=O)O, 3.597
ethynyl: C#Cc1cccc(C(=O)OCC(=O)O)c1, C#Cc1cccc(C([O])=O)c1 + [CH2]C(=O)O, 3.597
chloro: O=C(O)COC(=O)c1cccc(Cl)c1, [CH2]C(=O)O + [O]C(=O)c1cccc(Cl)c1, 3.608
bromo: O=C(O)COC(=O)c1cccc(Br)c1, [CH2]C(=O)O + [O]C(=O)c1cccc(Br)c1, 3.610
carbamoyl: NC(=O)c1cccc(C(=O)OCC(=O)O)c1, NC(=O)c1cccc(C([O])=O)c1 + [CH2]C(=O)O, 3.614
trifluoromethyl: O=C(O)COC(=O)c1cccc(C(F)(F)F)c1, [CH2]C(=O)O + [O]C(=O)c1cccc(C(F)(F)F)c1, 3.618
methylsulfonyl: CS(=O)(=O)c1cccc(C(=O)OCC(=O)O)c1, CS(=O)(=O)c1cccc(C([O])=O)c1 + [CH2]C(=O)O, 3.647
nitro: O=C(O)COC(=O)c1cccc([N+](=O)[O-])c1, [CH2]C(=O)O + [O]C(=O)c1cccc([N+](=O)[O-])c1, 3.648

chloro: CC(C)C(O)C(=O)OCCl, CC(C)[CH]C(=O)OCCl + [OH], 3.832
nitro: CC(C)C(O)C(=O)OC[N+](=O)[O-], CC(C)[CH]C(=O)OC[N+](=O)[O-] + [OH], 3.880
fluoro: CC(C)C(O)C(=O)OCF, CC(C)[CH]C(=O)OCF + [OH], 3.902
trifluoromethyl: CC(C)C(O)C(=O)OCC(F)(F)F, CC(C)[CH]C(=O)OCC(F)(F)F + [OH], 3.907
carbamoyl: CC(C)C(O)C(=O)OCC(N)=O, CC(C)[CH]C(=O)OCC(N)=O + [OH], 3.911
mercapto: CC(C)C(O)C(=O)OCS, CC(C)[CH]C(=O)OCS + [OH], 3.923
ethynyl: C#CCOC(=O)C(O)C(C)C, C#CCOC(=O)[CH]C(C)C + [OH], 3.929
carboxy: CC(C)C(O)C(=O)OCC(=O)O, CC(C)[CH]C(=O)OCC(=O)O + [OH], 3.934
formyl: CC(C)C(O)C(=O)OCC=O, CC(C)[CH]C(=O)OCC=O + [OH], 3.934
H: COC(=O)C(O)C(C)C, COC(=O)[CH]C(C)C + [OH], 3.936
methylthio: CSCOC(=O)C(O)C(C)C, CSCOC(=O)[CH]C(C)C + [OH], 3.940
methyl: CCOC(=O)C(O)C(C)C, CCOC(=O)[CH]C(C)C + [OH], 3.945
acetoxy: CC(=O)OCOC(=O)C(O)C(C)C, CC(=O)OCOC(=O)[CH]C(C)C + [OH], 3.952
methoxy: COCOC(=O)C(O)C(C)C, COCOC(=O)[CH]C(C)C + [OH], 3.955
ethyl: CCCOC(=O)C(O)C(C)C, CCCOC(=O)[CH]C(C)C + [OH], 3.955
aminomethyl: CC(C)C(O)C(=O)OCCN, CC(C)[CH]C(=O)OCCN + [OH], 3.963
hydroxymethyl: CC(C)C(O)C(=O)OCCO, CC(C)[CH]C(=O)OCCO + [OH], 3.963
tert-butyl: CC(C)C(O)C(=O)OCC(C)(C)C, CC(C)[CH]C(=O)OCC(C)(C)C + [OH], 3.970
isopropyl: CC(C)COC(=O)C(O)C(C)C, CC(C)[CH]C(=O)OCC(C)C + [OH], 3.980
benzyl: CC(C)C(O)C(=O)OCCc1ccccc1, CC(C)[CH]C(=O)OCCc1ccccc1 + [OH], 4.006

Deprotonation enthalpy

substituent: molecule, product, deprotonation enthalpy (eV)
formyl: O=CC(O)C(=O)CF, O=C[C-](O)C(=O)CF, 14.265
carbamoyl: NC(=O)C(O)C(=O)CF, NC(=O)[C-](O)C(=O)CF, 14.611
2-thienyl: O=C(CF)C(O)c1cccs1, O=C(CF)[C-](O)c1cccs1, 14.736
methoxymethyl: COCC(O)C(=O)CF, COC[C-](O)C(=O)CF, 15.181
phenoxy: O=C(CF)C(O)Oc1ccccc1, O=C(CF)[C-](O)Oc1ccccc1, 15.265
H: O=C(CO)CF, O=C([CH-]O)CF, 15.403